## Reaction thermochemistry, computed (gas phase, 298.15 K, ±0.6 kcal/mol)

| reaction | type | reaction enthalpy (kcal/mol) | ΔG (kcal/mol) | log10 K |
| --- | --- | --- | --- | --- |
| CSC=CCS(C)(=O)=O + O ⇌ CSC(O)CCS(C)(=O)=O | addition of water to the C=C bond | -10.4 | 1.7 | -1.2 |
| CSC=CCS(C)(=O)=O + Cl ⇌ CSCC(Cl)CS(C)(=O)=O | addition of hydrogen chloride to the C=C bond | -12.4 | -1.0 | 0.7 |
| CSC=CCS(C)(=O)=O + ClCl ⇌ CSC=CCS(=O)(=O)CCl + Cl | chlorination of a saturated carbon | -22.4 | -21.9 | 16.0 |
| CSC=CCS(C)(=O)=O + C=CC=C ⇌ CSC1CC=CCC1CS(C)(=O)=O | Diels-Alder reaction with 1,3-butadiene | -38.9 | -23.3 | 17.1 |
| CSC=CCS(C)(=O)=O + BrBr ⇌ CSC(Br)C(Br)CS(C)(=O)=O | addition of bromine to the C=C bond | -23.0 | -11.0 | 8.0 |
| CSC=CCS(C)(=O)=O + Cl ⇌ CSC(Cl)CCS(C)(=O)=O | addition of hydrogen chloride to the C=C bond | -12.3 | -1.2 | 0.9 |
| CSC=CCS(C)(=O)=O + C ⇌ CC=CSC + CS(C)(=O)=O | exchange of groups with methane | 4.6 | 2.0 | -1.5 |
| C=C(CCl)C1CO1 + O ⇌ C=C(CCl)C(O)CO | opening of the epoxide with water | -22.1 | -10.9 | 8.0 |
| C=C(CCl)C1CO1 + ClCl ⇌ C=C(CCl)C1OC1Cl + Cl | chlorination of a saturated carbon | -30.0 | -29.7 | 21.8 |
| C=C(CCl)C1CO1 + Br ⇌ CC(Br)(CCl)C1CO1 | addition of hydrogen bromide to the C=C bond | -18.1 | -7.0 | 5.2 |
| C=C(CCl)C1CO1 + C=CC=C ⇌ ClCC1(C2CO2)CC=CCC1 | Diels-Alder reaction with 1,3-butadiene | -39.8 | -24.4 | 17.9 |
| C=C(CCl)C1CO1 + BrBr ⇌ ClCC(Br)(CBr)C1CO1 | addition of bromine to the C=C bond | -25.9 | -14.2 | 10.4 |
| C=C(CCl)C1CO1 + [H][H] ⇌ CC(CCl)C1CO1 | hydrogenation of the C=C bond | -30.0 | -21.4 | 15.7 |
| C=C(CCl)C1CO1 + O ⇌ CC(O)(CCl)C1CO1 | addition of water to the C=C bond | -14.8 | -3.1 | 2.3 |
| C=C(CCl)C1CO1 + Cl ⇌ CC(Cl)(CCl)C1CO1 | addition of hydrogen chloride to the C=C bond | -16.1 | -5.1 | 3.7 |
| O=CC1CC([N+](=O)[O-])C(=O)O1 + C ⇌ C=O + CC1CC([N+](=O)[O-])C(=O)O1 | exchange of groups with methane | 5.3 | 3.9 | -2.9 |
| O=CC1CC([N+](=O)[O-])C(=O)O1 + [H][H] ⇌ O=C1OC(CO)CC1[N+](=O)[O-] | hydrogenation of the C=O bond | -22.4 | -13.9 | 10.2 |
| O=CC1CC([N+](=O)[O-])C(=O)O1 + OO ⇌ O=C(O)C1CC([N+](=O)[O-])C(=O)O1 + O | oxidation of the C(=O)-H group with hydrogen peroxide | -86.9 | -85.8 | 62.9 |
| O=CC1CC([N+](=O)[O-])C(=O)O1 + NO ⇌ O=C1OC(C=NO)CC1[N+](=O)[O-] + O | oxime formation | -14.1 | -12.8 | 9.4 |
| O=CC1CC([N+](=O)[O-])C(=O)O1 + CN ⇌ CN=CC1CC([N+](=O)[O-])C(=O)O1 + O | imine formation with methylamine | -7.5 | -6.4 | 4.7 |
| O=CC1CC([N+](=O)[O-])C(=O)O1 + ClCl ⇌ O=CC1CC(Cl)([N+](=O)[O-])C(=O)O1 + Cl | chlorination of a saturated carbon | -21.8 | -21.5 | 15.7 |
| O=CC1CC([N+](=O)[O-])C(=O)O1 + ClCl ⇌ O=CC1OC(=O)C([N+](=O)[O-])C1Cl + Cl | chlorination of a saturated carbon | -24.8 | -24.3 | 17.8 |
| O=CC1CC([N+](=O)[O-])C(=O)O1 + O ⇌ O=C1OC(C(O)O)CC1[N+](=O)[O-] | hydration of the carbonyl group | -12.2 | -0.7 | 0.5 |
| C[Si](C)(C)CCCN + C ⇌ CCCN + C[Si](C)(C)C | exchange of groups with methane | 0.2 | -0.2 | 0.2 |
| C[Si](C)(C)CCCN + C ⇌ CCC[Si](C)(C)C + CN | exchange of groups with methane | 4.8 | 2.9 | -2.1 |
| C[Si](C)(C)CCCN + ClCl ⇌ C[Si](C)(C)C(Cl)CCN + Cl | chlorination of a saturated carbon | -30.6 | -29.5 | 21.6 |
| C[Si](C)(C)CCCN + ClCl ⇌ C[Si](C)(C)CC(Cl)CN + Cl | chlorination of a saturated carbon | -33.2 | -31.8 | 23.3 |